## Isomers (computed, gas phase, 298.15 K)

### C14H23N (±0.7 kcal/mol)

| isomer | enthalpy above the lowest of these (kcal/mol) |
| --- | --- |
| CC(C)(C)[C@@H](CN)CCc1ccccc1 | 5.8 |
| CC(C)(C)C[C@@H](N)CCc1ccccc1 | 1.7 |
| CN(C)CCc1cccc(C(C)(C)C)c1 | 12.8 |
| c1ccn(CCCC2CCCCCC2)c1 | 14.3 |
| Cc1ccc([C@@H](CN)CC(C)(C)C)cc1 | 0.0 |
| CN(C)CCCCCCc1ccccc1 | 17.2 |
| C(=N\[C@@H]1CC[C@@H]2CCC[C@@H]2C1)/C1CCC1 | 32.3 |
| Cc1ccc(C[C@@H](CN)C(C)(C)C)cc1 | 2.9 |

### C13H24FNO3 (±0.3 kcal/mol)

| isomer | enthalpy above the lowest of these (kcal/mol) |
| --- | --- |
| CCO[C@@H](O)CN(C(C)=O)[C@@]1(C)CCC[C@H](F)C1 | 0.0 |
| CCO[C@@H](O)CN(C(C)=O)[C@@]1(C)CCC[C@@H](F)C1 | 0.2 |
| CCO[C@@H](O)CN(C(C)=O)[C@]1(C)CCC[C@@H](F)C1 | 2.5 |
| CCO[C@@H](O)CN(C(C)=O)[C@]1(C)CCC[C@H](F)C1 | 0.3 |

### C9H14OS (±0.2 kcal/mol)

| isomer | enthalpy above the lowest of these (kcal/mol) |
| --- | --- |
| CC/C=C/C=C/C=C/[S@@](C)=O | 0.0 |
| CC/C=C/C=C\C=C/[S@@](C)=O | 4.2 |
| CC/C=C/C=C\C=C\[S@@](C)=O | 1.2 |
| CC/C=C/C=C/C=C\[S@@](C)=O | 2.5 |